Computed effects of one substituent (isolated molecules, 298.15 K, from a machine-learned potential, ±0.5 kcal/mol)

Bond dissociation enthalpy

| substituent | molecule | product | bond dissociation enthalpy (kcal/mol) |
| --- | --- | --- | --- |
| ethyl | CCc1ccc(C(=O)O)nc1 | CCc1c[c]c(C(=O)O)nc1 + [H] | 115.5 |
| hydroxy | O=C(O)c1ccc(O)cn1 | O=C(O)c1[c]cc(O)cn1 + [H] | 115.7 |
| hydroxymethyl | O=C(O)c1ccc(CO)cn1 | O=C(O)c1[c]cc(CO)cn1 + [H] | 115.7 |
| acetoxy | CC(=O)Oc1ccc(C(=O)O)nc1 | CC(=O)Oc1c[c]c(C(=O)O)nc1 + [H] | 115.7 |
| methoxycarbonyl | COC(=O)c1ccc(C(=O)O)nc1 | COC(=O)c1c[c]c(C(=O)O)nc1 + [H] | 116.2 |

| substituent | molecule | product | bond dissociation enthalpy (kcal/mol) |
| --- | --- | --- | --- |
| ethyl | CCCCCCC#N | CCC[CH]CCC#N + [H] | 99.3 |
| acetamido | CC(=O)NCCCCC#N | CC(=O)NC[CH]CCC#N + [H] | 99.4 |
| cyclopropyl | N#CCCCCC1CC1 | N#CCC[CH]CC1CC1 + [H] | 99.6 |
| 2-oxopropyl | CC(=O)CCCCCC#N | CC(=O)CC[CH]CCC#N + [H] | 99.8 |
| propargyl | C#CCCCCCC#N | C#CCC[CH]CCC#N + [H] | 100.2 |

Proton affinity

| substituent | molecule | product | proton affinity (kcal/mol) |
| --- | --- | --- | --- |
| cyanomethyl | CC#CN(CC#N)C(=O)O | CC#CN(CC#N)C(O)=[OH+] | 195.1 |
| 4-cyanophenyl | CC#CN(C(=O)O)c1ccc(C#N)cc1 | CC#CN(C(O)=[OH+])c1ccc(C#N)cc1 | 199.3 |
| H | CC#CNC(=O)O | CC#CNC(O)=[OH+] | 199.9 |
| acetoxy | CC#CN(OC(C)=O)C(=O)O | CC#CN(OC(C)=O)C(O)=[OH+] | 200.9 |
| 2-furyl | CC#CN(C(=O)O)c1ccco1 | CC#CN(C(O)=[OH+])c1ccco1 | 204.2 |